Geometry and vibrations (computed, isolated molecules, Å, at the energy minimum)

CS(=O)(=O)[C@H]1C(=O)NC(=O)[C@H]1Cc1ccccc1, C12H13NO4S:

31
CS(=O)(=O)[C@H]1C(=O)NC(=O)[C@H]1Cc1ccccc1 C12H13NO4S
H 2.9290 -0.7939 -3.0597
C 0.6281 0.2850 -1.3948
C -1.5621 1.7691 3.1268
H -2.3068 -0.8983 0.1378
H -1.1499 1.1890 -0.7008
O 1.3727 0.9791 -3.6223
O -2.7020 -0.5958 -2.3217
C -0.8357 0.1640 -0.9263
H -0.4823 1.7854 4.9841
C -1.7500 1.1183 1.9143
H -2.1494 2.6449 3.3645
N -0.7674 0.2179 -3.2642
H 3.6522 -1.8796 -1.8269
C -1.2397 -0.7056 0.2639
C -0.0801 -0.5000 2.5077
H -1.0646 0.1920 -4.2262
C 0.1065 0.1472 3.7264
H -2.4952 1.4895 1.2201
H -0.7371 -1.6693 0.2340
C -1.0080 -0.0194 1.5873
H 3.5722 -0.1219 -1.5278
S 1.5411 -1.2597 -1.1998
C -0.6289 1.2839 4.0381
H 0.5049 -1.3742 2.2624
C 0.5067 0.5649 -2.8925
O 0.8101 -2.2552 -1.9300
H 0.8295 -0.2394 4.4311
C 3.0833 -0.9686 -2.0013
C -1.5874 -0.1662 -2.2089
O 1.8079 -1.4419 0.1955
H 1.2025 1.0588 -0.8907

Frequencies (harmonic, cm-1): 20, 38, 52, 72, 89, 139, 153, 174, 175, 201, 230, 256, 281, 345, 356, 373, 413, 421, 470, 490, 509, 557, 593, 602, 628, 630, 656, 674, 712, 723, 757, 782, 802, 823, 861, 884, 914, 936, 940, 981, 987, 991, 1007, 1019, 1037, 1052, 1101, 1135, 1159, 1173, 1187, 1196, 1203, 1225, 1233, 1253, 1293, 1328, 1345, 1356, 1363, 1364, 1379, 1381, 1393, 1454, 1459, 1489, 1502, 1535, 1633, 1655, 1800, 1850, 3023, 3059, 3067, 3122, 3131, 3156, 3168, 3182, 3192, 3199, 3205, 3214, 3625
Zero-point energy: 632 kJ/mol
Entropy at 298.15 K (vibrations below 60 cm^-1 counted as 60): 536.7 J/(mol K)
Rotational constants (GHz): 0.633, 0.282, 0.232

CS(=O)(=O)[C@H]1C(=O)NC(=O)[C@@H]1Cc1ccccc1, C12H13NO4S:

31
CS(=O)(=O)[C@H]1C(=O)NC(=O)[C@@H]1Cc1ccccc1 C12H13NO4S
O 0.4284 -1.8680 2.7638
H -3.8072 0.6472 -0.9613
C 1.8098 -0.0932 -0.0644
H 2.3611 -0.2426 2.0056
C 1.8229 0.7304 -1.1911
C -1.9102 0.1245 1.1585
H 2.3650 2.6363 -2.0128
S -2.3156 -1.1372 -1.2681
H -2.6702 0.9276 -2.3245
C -0.2371 -1.4979 0.4414
C 1.1835 -1.4597 -0.1312
C 2.8827 1.6748 1.1925
H -0.6719 0.4021 -0.5648
C 2.3504 0.3918 1.1287
O -3.1443 -2.0737 -0.5685
C -0.2763 -1.3285 1.9527
C -1.1975 -0.4184 -0.0727
H -4.0197 -0.2277 -2.5163
H 1.4198 0.3562 -2.1245
O -2.8114 0.9233 1.1890
C -3.3071 0.2073 -1.8188
C 2.8854 2.4899 0.0650
H -0.6636 -2.4876 0.2533
H 1.1339 -1.7956 -1.1661
C 2.3573 2.0136 -1.1293
N -1.2999 -0.4428 2.2533
H 3.3020 2.0355 2.1212
H 1.7791 -2.1801 0.4298
H -1.5591 -0.2093 3.1988
O -1.4928 -1.5837 -2.3549
H 3.3026 3.4854 0.1157

Frequencies (harmonic, cm-1): 17, 34, 53, 64, 88, 130, 141, 145, 186, 197, 218, 261, 284, 344, 355, 389, 414, 424, 484, 490, 522, 542, 599, 613, 628, 632, 655, 662, 718, 741, 768, 782, 802, 828, 871, 893, 936, 945, 964, 987, 997, 998, 1011, 1018, 1027, 1052, 1095, 1115, 1174, 1175, 1186, 1201, 1204, 1226, 1236, 1244, 1313, 1325, 1347, 1355, 1359, 1370, 1376, 1382, 1390, 1455, 1467, 1487, 1493, 1534, 1631, 1654, 1800, 1844, 3046, 3062, 3064, 3077, 3117, 3165, 3168, 3179, 3185, 3188, 3198, 3209, 3618
Zero-point energy: 632 kJ/mol
Entropy at 298.15 K (vibrations below 60 cm^-1 counted as 60): 538.9 J/(mol K)
Rotational constants (GHz): 0.593, 0.301, 0.261